Calculated vibrations (gas phase, harmonic)

FC(F)(F)N1COCc2ncccc21, C8H7F3N2O

Harmonic vibrations (cm^-1): 43, 68, 111, 165, 204, 291, 328, 340, 379, 420, 443, 478, 501, 539, 550, 621, 641, 658, 736, 747, 775, 823, 844, 916, 965, 976, 997, 1032, 1071, 1104, 1125, 1132, 1153, 1185, 1226, 1244, 1249, 1278, 1288, 1310, 1326, 1379, 1387, 1427, 1485, 1497, 1499, 1517, 1627, 1639, 3007, 3039, 3127, 3181, 3182, 3210, 3230
Zero-point energy: 399.0 kJ/mol
Entropy at 298.15 K (vibrations below 60 cm^-1 counted as 60): 427.7 J/(mol K)
Rotational constants (GHz): 1.187, 0.636, 0.471

FC(F)(F)N1N[C@@H](Oc2[nH]nc3c2CCCCNC3)[C@@H]2NCC[C@H]21, C14H21F3N6O

Harmonic vibrations (cm^-1): 15, 23, 44, 61, 70, 95, 104, 121, 138, 150, 167, 179, 257, 262, 279, 283, 303, 315, 340, 357, 369, 377, 393, 472, 495, 503, 509, 523, 536, 556, 560, 578, 607, 651, 662, 665, 689, 705, 717, 730, 771, 807, 811, 819, 833, 836, 883, 889, 902, 929, 938, 957, 971, 992, 1001, 1016, 1030, 1033, 1072, 1090, 1101, 1107, 1122, 1134, 1155, 1164, 1179, 1184, 1192, 1201, 1216, 1223, 1229, 1231, 1247, 1261, 1284, 1284, 1291, 1306, 1308, 1310, 1323, 1342, 1352, 1356, 1374, 1382, 1386, 1398, 1410, 1413, 1428, 1436, 1442, 1455, 1475, 1478, 1479, 1490, 1496, 1500, 1506, 1509, 1522, 1533, 1536, 1641, 2944, 2961, 3013, 3022, 3035, 3038, 3039, 3052, 3053, 3064, 3078, 3081, 3084, 3092, 3096, 3106, 3145, 3542, 3554, 3555, 3669
Zero-point energy: 981.3 kJ/mol
Entropy at 298.15 K (vibrations below 60 cm^-1 counted as 60): 615.6 J/(mol K)
Rotational constants (GHz): 0.447, 0.154, 0.140

FC(F)(F)N1N[C@@H](Oc2[nH]nc3c2CCCCNC3)[C@H]2NCC[C@@H]21, C14H21F3N6O

Harmonic vibrations (cm^-1): 21, 39, 43, 62, 77, 106, 119, 131, 149, 158, 178, 188, 215, 221, 260, 285, 297, 311, 322, 342, 365, 386, 416, 438, 445, 491, 501, 529, 538, 568, 586, 615, 621, 638, 668, 690, 713, 719, 728, 742, 783, 802, 808, 816, 831, 852, 867, 889, 906, 921, 937, 953, 974, 976, 1011, 1025, 1031, 1046, 1056, 1082, 1098, 1103, 1122, 1130, 1150, 1160, 1163, 1176, 1179, 1198, 1212, 1234, 1235, 1243, 1248, 1267, 1270, 1287, 1295, 1306, 1311, 1316, 1319, 1343, 1357, 1373, 1378, 1382, 1385, 1387, 1394, 1401, 1407, 1433, 1447, 1466, 1468, 1479, 1480, 1485, 1490, 1502, 1504, 1505, 1522, 1531, 1540, 1640, 2974, 3010, 3013, 3023, 3035, 3043, 3057, 3060, 3060, 3073, 3076, 3080, 3090, 3092, 3108, 3128, 3150, 3458, 3546, 3568, 3574
Zero-point energy: 981.1 kJ/mol
Entropy at 298.15 K (vibrations below 60 cm^-1 counted as 60): 615.6 J/(mol K)
Rotational constants (GHz): 0.513, 0.120, 0.103

FC(F)(F)N1N[C@@H](Oc2[nH]nc3c2CCCCNC3)[C@H]2NCC[C@H]21, C14H21F3N6O

Harmonic vibrations (cm^-1): 18, 33, 41, 51, 57, 71, 94, 117, 151, 170, 190, 203, 228, 261, 264, 288, 305, 319, 332, 357, 374, 383, 400, 429, 478, 498, 530, 532, 548, 567, 576, 606, 624, 654, 672, 689, 705, 718, 729, 742, 776, 794, 802, 809, 834, 864, 879, 898, 900, 931, 936, 953, 959, 970, 992, 1020, 1036, 1036, 1065, 1071, 1095, 1105, 1118, 1138, 1141, 1146, 1170, 1180, 1183, 1186, 1212, 1215, 1228, 1230, 1246, 1262, 1274, 1283, 1300, 1306, 1310, 1317, 1346, 1349, 1352, 1356, 1362, 1370, 1378, 1383, 1389, 1400, 1401, 1410, 1437, 1457, 1477, 1478, 1483, 1484, 1488, 1493, 1497, 1506, 1512, 1539, 1542, 1648, 2974, 3018, 3022, 3033, 3040, 3046, 3056, 3060, 3065, 3070, 3074, 3078, 3080, 3087, 3097, 3124, 3141, 3483, 3566, 3587, 3632
Zero-point energy: 981.2 kJ/mol
Entropy at 298.15 K (vibrations below 60 cm^-1 counted as 60): 619.0 J/(mol K)
Rotational constants (GHz): 0.515, 0.120, 0.103

FC(F)(F)N[C@@]1(F)CCCSC1, C6H9F4NS

Harmonic vibrations (cm^-1): 56, 76, 128, 148, 178, 238, 276, 297, 336, 347, 383, 445, 474, 494, 539, 557, 645, 680, 698, 725, 771, 800, 841, 851, 916, 919, 966, 996, 1076, 1098, 1110, 1174, 1180, 1188, 1218, 1247, 1294, 1302, 1325, 1331, 1354, 1395, 1417, 1456, 1471, 1485, 1493, 1540, 3037, 3047, 3053, 3061, 3101, 3112, 3114, 3123, 3580
Zero-point energy: 413.7 kJ/mol
Entropy at 298.15 K (vibrations below 60 cm^-1 counted as 60): 435.8 J/(mol K)
Rotational constants (GHz): 1.816, 0.470, 0.439

FC(F)(F)N[C@H]1C[C@@H](S)C1, C5H8F3NS

Harmonic vibrations (cm^-1): 38, 54, 91, 152, 216, 244, 311, 353, 368, 432, 462, 523, 568, 594, 675, 724, 772, 811, 878, 901, 928, 943, 1015, 1034, 1075, 1124, 1139, 1166, 1201, 1222, 1246, 1266, 1272, 1290, 1327, 1348, 1390, 1477, 1504, 1526, 2695, 3055, 3058, 3086, 3104, 3139, 3144, 3563
Zero-point energy: 349.9 kJ/mol
Entropy at 298.15 K (vibrations below 60 cm^-1 counted as 60): 418.1 J/(mol K)
Rotational constants (GHz): 3.237, 0.456, 0.446